**Computed bond strengths of O=C(Br)C1CO1 (gas phase, 298.15 K, some bonds left out, machine-learned potential, ±1.8 kJ/mol)**

bond: radicals formed | bond dissociation enthalpy (kJ/mol)
- C-H: O=C(Br)C1[CH]O1 + hydrogen atom, [H] | 437.2
- C-H: O=C(Br)[C]1CO1 + hydrogen atom, [H] | 414.2
- C-Br: O=[C]C1CO1 + bromine atom, [Br] | 289.5